Reaction enthalpies from bond strengths, computed (isolated molecules, 298.15 K, bond dissociation enthalpies in kJ/mol, machine-learned potential, ±3 kJ/mol)

C#CC(Cc1ccccc1)C(=O)NCCO + hydrogen ([H][H]) -> O=C(CCc1ccccc1)NCCO + acetylene (C#C)
Broken: C-C in C#CC(Cc1ccccc1)C(=O)NCCO 500.5, H-H in hydrogen ([H][H]) 435.4
Formed: C-H in O=C(CCc1ccccc1)NCCO 403.5, C-H in acetylene (C#C) 557.2
ΔH = 935.9 - 960.7 = -24.8 kJ/mol